Geometry of NC(=O)c1csc(F)n1, C4H3FN2OS, calculated (isolated molecules, Å, at the energy minimum):

12
NC(=O)c1csc(F)n1
C -0.1221 0.2758 -0.0040
H -0.9508 2.2858 0.2140
N 0.8914 -1.1849 1.5827
H 1.2184 -1.4247 2.4993
N 0.0626 -0.6794 -0.9880
S -1.0850 1.3587 -2.0724
C 0.3203 0.0244 1.3949
H 0.9858 -1.8233 0.8148
C -0.3980 -0.2220 -2.0917
O 0.1655 0.8582 2.2677
C -0.7208 1.4308 -0.3973
F -0.3674 -0.8995 -3.2198

Rotational constants (GHz): 3.031, 0.966, 0.732